Computed reaction enthalpies from bond strengths (isolated molecules, 298.15 K, bond dissociation enthalpies in kJ/mol, ±2 kJ/mol):

CC(=O)OCC(=O)OC(C)C + Cl → CC(C)OC(=O)COC(=O)CCl + [H][H]; broken C-H in CC(=O)OCC(=O)OC(C)C 413, Cl-H in Cl 431; formed C-Cl in CC(C)OC(=O)COC(=O)CCl 320, H-H in [H][H] 435; ΔH 844 - 755 = 89 kJ/mol